**Computed enthalpies of isomers (gas phase, 298.15 K, from a machine-learned potential, ±1.2 kJ/mol)**

C13H23N3O4:

isomer: relative enthalpy (kJ/mol)
COC(=O)[C@@H]1C[C@H](N(C)C)[C@H](C(=O)CNC(C)=O)CN1: 8
COC(=O)[C@@H]1C[C@H](N(C)C)[C@@H](C(=O)CNC(C)=O)CN1: 0
COC(=O)[C@@H]1C[C@@H](N(C)C)[C@@H](C(=O)CNC(C)=O)CN1: 13
COC(=O)[C@@H]1C[C@@H](N(C)C)[C@H](C(=O)CNC(C)=O)CN1: 10

C13H13F3O2:

COc1ccc(/C(=C/OC(F)(F)F)C2CC2)cc1: 0
COc1ccc(/C(=C\OC(F)(F)F)C2CC2)cc1: 1

C19H31NOS2:

CN([C@@H]1[C@@H]2CCCC[C@@H]2C[C@H]2CCO[C@@H]21)[C@@H]1CC[C@H]2CSS[C@H]21: 25
CN([C@@H]1[C@@H]2CCCC[C@@H]2C[C@H]2CCO[C@@H]21)[C@H]1CC[C@H]2CSS[C@@H]21: 49
CN([C@@H]1[C@@H]2CCCC[C@@H]2C[C@H]2CCO[C@H]21)[C@@H]1CC[C@H]2CSS[C@@H]21: 18
CN([C@@H]1[C@@H]2CCCC[C@@H]2C[C@H]2CCO[C@H]21)[C@H]1CC[C@@H]2CSS[C@@H]21: 0

C13H17ClO:

COC[C@@H]1CC[C@H](c2ccc(Cl)cc2)C1: 0
COC[C@@H]1CC[C@@H](c2ccc(Cl)cc2)C1: 3

C19H34NOP:

CC(=O)N[C@@]12CCCCC[C@@H]3CCCC[C@]31[C@@H](P(C)C)CC2: 10
CC(=O)N[C@@]12CCCCC[C@@H]3CCCC[C@]31[C@H](P(C)C)CC2: 18
CC(=O)N[C@@]12CCCCC[C@@H]3CCCC[C@@]31[C@@H](P(C)C)CC2: 0
CC(=O)N[C@@]12CCCCC[C@H]3CCCC[C@@]31[C@@H](P(C)C)CC2: 19

C9H9F3O2:

C=C/C=C(\CC(C)=O)C(=O)C(F)(F)F: 0
C=C/C=C(/CC(C)=O)C(=O)C(F)(F)F: 15